Calculated bond lengths and angles of CSc1cc(C(N)=O)cc(O)n1 (gas phase, atoms numbered as in the SMILES, hydrogens last)

| bond | length (Å) |
| --- | --- |
| C1-S2 | 1.796 |
| S2-C3 | 1.753 |
| C3:C4 | 1.394 |
| C4:C5 | 1.387 |
| C5-C6 | 1.502 |
| C6-N7 | 1.362 |
| C6=O8 | 1.214 |
| C5:C9 | 1.391 |
| C9:C10 | 1.390 |
| C10-O11 | 1.348 |
| C10:N12 | 1.325 |
| N12:C3 | 1.336 |
| C1-H13 | 1.085 |
| C1-H14 | 1.085 |
| C1-H15 | 1.087 |
| C4-H16 | 1.080 |
| N7-H17 | 1.002 |
| N7-H18 | 1.004 |
| C9-H19 | 1.079 |
| O11-H20 | 0.963 |

| angle | value (degrees) |
| --- | --- |
| C1-S2-C3 | 101.2 |
| S2-C3-C4 | 117.9 |
| S2-C3-N12 | 119.1 |
| C4-C3-N12 | 123.0 |
| C3-C4-C5 | 118.1 |
| C4-C5-C6 | 117.5 |
| C4-C5-C9 | 119.7 |
| C6-C5-C9 | 122.8 |
| C5-C6-N7 | 115.8 |
| C5-C6-O8 | 121.6 |
| N7-C6-O8 | 122.6 |
| C5-C9-C10 | 117.0 |
| C9-C10-O11 | 118.4 |
| C9-C10-N12 | 124.5 |